Calculated tautomeric equilibria (isolated molecules, 298.15 K, ±0.4 to 0.8 kcal/mol)

| tautomer A | tautomer B | ΔH (A to B) (kcal/mol) | ΔG (A to B) (kcal/mol) |
| --- | --- | --- | --- |
| CP(C)c1cnn[nH]1 | CP(C)c1cn[nH]n1 | -2.7 | -2.6 |
| CP(C)c1cnn[nH]1 | CP(C)c1c[nH]nn1 | -0.3 | -0.2 |
| Oc1ncc(CCCC2COCC3CCOCC23)[nH]1 | Oc1nc(CCCC2COCC3CCOCC23)c[nH]1 | 3.8 | 3.6 |
| Oc1ncc(CCCC2COCC3CCOCC23)[nH]1 | O=c1[nH]cc(CCCC2COCC3CCOCC23)[nH]1 | -11.2 | -10.6 |
| C#CCC=CC(=O)CC | C#CC=CCC(O)=CC | 8.9 | 9.2 |
| C#CCC=CC(=O)CC | C#CC=CCC(=O)CC | -1.3 | -1.1 |
| C#CCC=CC(=O)CC | C#CC=CC=C(O)CC | 4.6 | 5.0 |
| C#CCC=CC(=O)CC | C#CCC=CC(O)=CC | 9.1 | 8.8 |